Calculated enthalpies of isomers (gas phase, 298.15 K):

**C7H7NO4 (±0.9 kJ/mol)**

isomer: enthalpy above the lowest of these (kJ/mol)
- COC(=O)O/N=C\c1ccco1: 0.0
- COC(=O)O/N=C/c1ccco1: 3.4

**C8H10N2 (±1.9 kJ/mol)**

- C/C(=C\N)c1ccncc1: 0.0
- C=CC/C=C/C=N/CC#N: 156.2
- C#CC/C=C/N(C)CC#N: 250.5
- C#CC[C@](N)(C#N)C1CC1: 235.9

**C11H14N6S (±3 kJ/mol)**

- CSc1ncnc(Cc2cnnc(C(C)C)n2)n1: 0.0
- CCc1cnc(/C(SC)=C(/C)n2cnnn2)cn1: 120.3
- c1nnc2snc(C[C@]34CCNCC[C@H]3N4)c2n1: 162.6

**C14H18ClNO4S (±4 kJ/mol)**

- CCc1ccc(C(=O)O[C@]2(C)C[C@H](Cl)[C@H]2S(N)(=O)=O)cc1: 86.0
- C=CCC(=O)[C@H]1[C@@H](Cl)[C@H](C(=O)O)[C@]2(NC(C)=O)CCS[C@H]12: 0.0